## Calculated bond strengths (gas phase, 298.15 K, ±2 kJ/mol)

### C=Cc1ccc(SC)o1

{"bond": "C-S", "radicals_formed": "C=Cc1ccc([S])o1 + methyl radical ([CH3])", "bond_dissociation_enthalpy_kj_per_mol": 241.0}
{"bond": "C-S", "radicals_formed": "C=Cc1cc[c]o1 + C[S]", "bond_dissociation_enthalpy_kj_per_mol": 392.8}
{"bond": "C-H", "radicals_formed": "[CH2]Sc1ccc(C=C)o1 + hydrogen atom ([H])", "bond_dissociation_enthalpy_kj_per_mol": 399.9}
{"bond": "C-H", "radicals_formed": "C=[C]c1ccc(SC)o1 + hydrogen atom ([H])", "bond_dissociation_enthalpy_kj_per_mol": 434.7}
{"bond": "C-H", "radicals_formed": "[CH]=Cc1ccc(SC)o1 + hydrogen atom ([H])", "bond_dissociation_enthalpy_kj_per_mol": 472.4}
{"bond": "C-H", "radicals_formed": "C=Cc1[c]cc(SC)o1 + hydrogen atom ([H])", "bond_dissociation_enthalpy_kj_per_mol": 500.7}
{"bond": "C-H", "radicals_formed": "C=Cc1c[c]c(SC)o1 + hydrogen atom ([H])", "bond_dissociation_enthalpy_kj_per_mol": 502.9}
{"bond": "C-C", "radicals_formed": "vinyl radical ([CH]=C) + CSc1cc[c]o1", "bond_dissociation_enthalpy_kj_per_mol": 526.0}

### CC#Cc1ccc(-c2ccc(F)cc2)o1

{"bond": "C-H", "radicals_formed": "[CH2]C#Cc1ccc(-c2ccc(F)cc2)o1 + hydrogen atom ([H])", "bond_dissociation_enthalpy_kj_per_mol": 363.0}
{"bond": "C-H", "radicals_formed": "CC#Cc1ccc(-c2[c]cc(F)cc2)o1 + hydrogen atom ([H])", "bond_dissociation_enthalpy_kj_per_mol": 473.1}
{"bond": "C-H", "radicals_formed": "CC#Cc1ccc(-c2c[c]c(F)cc2)o1 + hydrogen atom ([H])", "bond_dissociation_enthalpy_kj_per_mol": 482.0}
{"bond": "C-C", "radicals_formed": "methyl radical ([CH3]) + [C]#Cc1ccc(-c2ccc(F)cc2)o1", "bond_dissociation_enthalpy_kj_per_mol": 483.1}
{"bond": "C-H", "radicals_formed": "CC#Cc1c[c]c(-c2ccc(F)cc2)o1 + hydrogen atom ([H])", "bond_dissociation_enthalpy_kj_per_mol": 500.3}
{"bond": "C-H", "radicals_formed": "CC#Cc1[c]cc(-c2ccc(F)cc2)o1 + hydrogen atom ([H])", "bond_dissociation_enthalpy_kj_per_mol": 503.7}
{"bond": "C-F", "radicals_formed": "CC#Cc1ccc(-c2cc[c]cc2)o1 + fluorine atom ([F])", "bond_dissociation_enthalpy_kj_per_mol": 529.9}
{"bond": "C-C", "radicals_formed": "CC#Cc1cc[c]o1 + Fc1cc[c]cc1", "bond_dissociation_enthalpy_kj_per_mol": 537.6}
{"bond": "C-C", "radicals_formed": "[C]#CC + Fc1ccc(-c2cc[c]o2)cc1", "bond_dissociation_enthalpy_kj_per_mol": 617.3}

### CC#Cc1ccc(OC(C)=O)o1

{"bond": "C-O", "radicals_formed": "CC#Cc1ccc([O])o1 + acetyl radical (C[C]=O)", "bond_dissociation_enthalpy_kj_per_mol": 220.2}
{"bond": "C-H", "radicals_formed": "[CH2]C#Cc1ccc(OC(C)=O)o1 + hydrogen atom ([H])", "bond_dissociation_enthalpy_kj_per_mol": 364.2}
{"bond": "C-C", "radicals_formed": "CC#Cc1ccc(O[C]=O)o1 + methyl radical ([CH3])", "bond_dissociation_enthalpy_kj_per_mol": 399.8}
{"bond": "C-H", "radicals_formed": "[CH2]C(=O)Oc1ccc(C#CC)o1 + hydrogen atom ([H])", "bond_dissociation_enthalpy_kj_per_mol": 409.8}
{"bond": "C-O", "radicals_formed": "CC#Cc1cc[c]o1 + CC([O])=O", "bond_dissociation_enthalpy_kj_per_mol": 443.2}
{"bond": "C-C", "radicals_formed": "methyl radical ([CH3]) + [C]#Cc1ccc(OC(C)=O)o1", "bond_dissociation_enthalpy_kj_per_mol": 484.0}
{"bond": "C-H", "radicals_formed": "CC#Cc1[c]cc(OC(C)=O)o1 + hydrogen atom ([H])", "bond_dissociation_enthalpy_kj_per_mol": 502.9}
{"bond": "C-H", "radicals_formed": "CC#Cc1c[c]c(OC(C)=O)o1 + hydrogen atom ([H])", "bond_dissociation_enthalpy_kj_per_mol": 506.6}
{"bond": "C-C", "radicals_formed": "[C]#CC + CC(=O)Oc1cc[c]o1", "bond_dissociation_enthalpy_kj_per_mol": 618.7}

### CC#Cc1ccc([SiH3])o1

{"bond": "C-H", "radicals_formed": "[CH2]C#Cc1ccc([SiH3])o1 + hydrogen atom ([H])", "bond_dissociation_enthalpy_kj_per_mol": 365.9}
{"bond": "Si-H", "radicals_formed": "CC#Cc1ccc([SiH2])o1 + hydrogen atom ([H])", "bond_dissociation_enthalpy_kj_per_mol": 377.4}
{"bond": "C-Si", "radicals_formed": "CC#Cc1cc[c]o1 + [SiH3]", "bond_dissociation_enthalpy_kj_per_mol": 448.1}
{"bond": "C-C", "radicals_formed": "methyl radical ([CH3]) + [C]#Cc1ccc([SiH3])o1", "bond_dissociation_enthalpy_kj_per_mol": 497.7}
{"bond": "C-H", "radicals_formed": "CC#Cc1c[c]c([SiH3])o1 + hydrogen atom ([H])", "bond_dissociation_enthalpy_kj_per_mol": 499.2}
{"bond": "C-H", "radicals_formed": "CC#Cc1[c]cc([SiH3])o1 + hydrogen atom ([H])", "bond_dissociation_enthalpy_kj_per_mol": 503.1}
{"bond": "C-C", "radicals_formed": "[C]#CC + [SiH3]c1cc[c]o1", "bond_dissociation_enthalpy_kj_per_mol": 612.9}

### CC(=O)Cc1ccc(-c2ccc(N)cc2)o1

{"bond": "C-C", "radicals_formed": "acetyl radical (C[C]=O) + [CH2]c1ccc(-c2ccc(N)cc2)o1", "bond_dissociation_enthalpy_kj_per_mol": 275.7}
{"bond": "C-H", "radicals_formed": "CC(=O)[CH]c1ccc(-c2ccc(N)cc2)o1 + hydrogen atom ([H])", "bond_dissociation_enthalpy_kj_per_mol": 319.5}
{"bond": "C-C", "radicals_formed": "methyl radical ([CH3]) + Nc1ccc(-c2ccc(C[C]=O)o2)cc1", "bond_dissociation_enthalpy_kj_per_mol": 359.9}
{"bond": "N-H", "radicals_formed": "CC(=O)Cc1ccc(-c2ccc([NH])cc2)o1 + hydrogen atom ([H])", "bond_dissociation_enthalpy_kj_per_mol": 370.3}
{"bond": "C-H", "radicals_formed": "[CH2]C(=O)Cc1ccc(-c2ccc(N)cc2)o1 + hydrogen atom ([H])", "bond_dissociation_enthalpy_kj_per_mol": 402.5}
{"bond": "C-N", "radicals_formed": "CC(=O)Cc1ccc(-c2cc[c]cc2)o1 + amino radical ([NH2])", "bond_dissociation_enthalpy_kj_per_mol": 438.1}
{"bond": "C-C", "radicals_formed": "[CH2]C(C)=O + Nc1ccc(-c2cc[c]o2)cc1", "bond_dissociation_enthalpy_kj_per_mol": 445.5}
{"bond": "C-H", "radicals_formed": "CC(=O)Cc1ccc(-c2[c]cc(N)cc2)o1 + hydrogen atom ([H])", "bond_dissociation_enthalpy_kj_per_mol": 472.5}
{"bond": "C-H", "radicals_formed": "CC(=O)Cc1ccc(-c2c[c]c(N)cc2)o1 + hydrogen atom ([H])", "bond_dissociation_enthalpy_kj_per_mol": 474.4}
{"bond": "C-H", "radicals_formed": "CC(=O)Cc1c[c]c(-c2ccc(N)cc2)o1 + hydrogen atom ([H])", "bond_dissociation_enthalpy_kj_per_mol": 500.2}
{"bond": "C-H", "radicals_formed": "CC(=O)Cc1[c]cc(-c2ccc(N)cc2)o1 + hydrogen atom ([H])", "bond_dissociation_enthalpy_kj_per_mol": 501.1}
{"bond": "C-C", "radicals_formed": "CC(=O)Cc1cc[c]o1 + Nc1cc[c]cc1", "bond_dissociation_enthalpy_kj_per_mol": 541.3}

### CC(=O)Cc1ccc(C(N)=O)o1

{"bond": "C-C", "radicals_formed": "acetyl radical (C[C]=O) + [CH2]c1ccc(C(N)=O)o1", "bond_dissociation_enthalpy_kj_per_mol": 279.2}
{"bond": "C-H", "radicals_formed": "CC(=O)[CH]c1ccc(C(N)=O)o1 + hydrogen atom ([H])", "bond_dissociation_enthalpy_kj_per_mol": 338.3}
{"bond": "C-C", "radicals_formed": "methyl radical ([CH3]) + NC(=O)c1ccc(C[C]=O)o1", "bond_dissociation_enthalpy_kj_per_mol": 360.6}
{"bond": "C-H", "radicals_formed": "[CH2]C(=O)Cc1ccc(C(N)=O)o1 + hydrogen atom ([H])", "bond_dissociation_enthalpy_kj_per_mol": 402.7}
{"bond": "C-N", "radicals_formed": "CC(=O)Cc1ccc([C]=O)o1 + amino radical ([NH2])", "bond_dissociation_enthalpy_kj_per_mol": 421.0}
{"bond": "C-C", "radicals_formed": "[CH2]C(C)=O + NC(=O)c1cc[c]o1", "bond_dissociation_enthalpy_kj_per_mol": 443.3}
{"bond": "C-C", "radicals_formed": "CC(=O)Cc1cc[c]o1 + N[C]=O", "bond_dissociation_enthalpy_kj_per_mol": 461.5}
{"bond": "N-H", "radicals_formed": "CC(=O)Cc1ccc(C([NH])=O)o1 + hydrogen atom ([H])", "bond_dissociation_enthalpy_kj_per_mol": 473.3}
{"bond": "C-H", "radicals_formed": "CC(=O)Cc1[c]cc(C(N)=O)o1 + hydrogen atom ([H])", "bond_dissociation_enthalpy_kj_per_mol": 502.7}
{"bond": "C-H", "radicals_formed": "CC(=O)Cc1c[c]c(C(N)=O)o1 + hydrogen atom ([H])", "bond_dissociation_enthalpy_kj_per_mol": 507.7}